Computed isomers (isolated molecules, 298.15 K)

**C11H16N6O (±1.2 kJ/mol)**

isomer: relative enthalpy (kJ/mol)
C[C@@H](c1nnc(NO)c(C#N)n1)[C@H]1CCCNC1: 0
C[C@@H](c1nnc(NO)c(C#N)n1)[C@@H]1CCCNC1: 1

**CH6SSi (±0.7 kJ/mol)**

[SiH3]CS: 116
C[SiH2]S: 0

**C4H10O3S (±0.8 kJ/mol)**

CS[C@@H](O)[C@H](O)CO: 0
CS[C@@H](O)[C@@H](O)CO: 0

**C10H15F3N2O3 (±1.2 kJ/mol)**

C[C@@H]1[C@@H]2NCO[C@@H]2[C@H](C(N)=O)C[C@@H]1OC(F)(F)F: 10
C[C@@H]1[C@@H]2NCO[C@H]2[C@H](C(N)=O)C[C@@H]1OC(F)(F)F: 14
C[C@@H]1[C@@H]2NCO[C@@H]2[C@@H](C(N)=O)C[C@H]1OC(F)(F)F: 0
C[C@@H]1[C@@H]2NCO[C@H]2[C@@H](C(N)=O)C[C@H]1OC(F)(F)F: 27

**C14H24N4S (±1.2 kJ/mol)**

C[C@@H]1CCC[C@H](C[C@@H]2NCS[C@H]3NC[C@H](C#N)[C@H]23)N1: 35
C[C@@H]1CCC[C@H](C[C@@H]2NCS[C@@H]3NC[C@H](C#N)[C@H]23)N1: 12
C[C@@H]1CCC[C@@H](C[C@H]2NCS[C@H]3NC[C@H](C#N)[C@@H]32)N1: 0

**C10H17N7O (±3 kJ/mol)**

C=C(NN)N1[C@@H](NN)CC[C@H]2c3nc[nH]c3O[C@H]21: 1
C[C@@H]1C[C@@H](C#N)N[C@@H]1CNCCNc1nnon1: 0
CN(C)[C@@H]1CC[C@H]2[C@@H]1[C@]2(NN)C(=O)c1nnn[nH]1: 30

**C6H12BrNO (±0.8 kJ/mol)**

NC[C@@H]1CCCO[C@@H]1Br: 0
NC[C@@H]1CCCO[C@H]1Br: 17

**C6H12NP (±0.8 kJ/mol)**

C/N=C/C=C\P(C)C: 5
C/N=C\C=C/P(C)C: 24
C/N=C/C=C/P(C)C: 0
C/N=C\C=C\P(C)C: 18